# Calculated tautomers (gas phase, 298.15 K, ±2 kJ/mol)

| tautomer A | tautomer B | ΔH (A to B) (kJ/mol) | ΔG (A to B) (kJ/mol) | B at equilibrium (%) |
| --- | --- | --- | --- | --- |
| CP(C)CC(=O)CC(O)C=O | CP(C)CC(=O)C=C(O)CO | -12.7 | -12.0 | >99 |
| CP(C)CC(=O)CC(O)C=O | CP(C)C=C(O)CC(=O)CO | 21.4 | 18.1 | <1 |
| CP(C)CC(=O)CC(O)C=O | CP(C)CC(O)=CC(O)C=O | 38.5 | 39.2 | <1 |
| CP(C)CC(=O)CC(O)C=O | CP(C)C=C(O)CC(O)C=O | 34.0 | 31.5 | <1 |
| CC(=O)NC1CCCC(N(C)C)C1 | C=C(O)NC1CCCC(N(C)C)C1 | 101.8 | 109.6 | <1 |
| CC(=O)NC1CCCC(N(C)C)C1 | CC(O)=NC1CCCC(N(C)C)C1 | 56.9 | 59.2 | <1 |
| CC(=O)CCCCCCO | C=C(O)CCCCCCO | 50.7 | 55.1 | <1 |
| CC(=O)CCCCCCO | CC(O)=CCCCCCO | 42.0 | 45.6 | <1 |